Reaction enthalpies from bond strengths, calculated (gas phase, 298.15 K, bond dissociation enthalpies in kJ/mol, machine-learned potential, ±1.9 kJ/mol):

COC(C)=[N+]=[N-] + ammonia, N -> methylamine, CN + COC=[N+]=[N-]: ΔH 60 kJ/mol
  broken: C-C in COC(C)=[N+]=[N-] 314, N-H in ammonia, N 449
  formed: C-N in methylamine, CN 352, C-H in COC=[N+]=[N-] 351

[N-]=[N+]=CCC=O + hydrogen peroxide, OO -> formic acid, O=CO + [N-]=[N+]=CCO: ΔH -299 kJ/mol
  broken: C-C in [N-]=[N+]=CCC=O 269, O-O in hydrogen peroxide, OO 210
  formed: C-O in formic acid, O=CO 457, C-O in [N-]=[N+]=CCO 321